## Calculated conformers of CS[C@H]1CCNc2occc21 (gas phase, atoms numbered as in the SMILES, hydrogens last, from a machine-learned potential, ±0.1 kcal/mol)

conformer	shape	energy above the lowest (kcal/mol)
1	C1-S2-C3-C4 75°	0.00
2	C1-S2-C3-C4 -69°	0.18
3	C1-S2-C3-C4 -173°	0.69
4	C1-S2-C3-C4 -80°	1.05
5	C1-S2-C3-C4 71°	1.41